**Geometry and vibrations of CCOc1ccc(NO)cc1, C8H11NO2, computed (gas phase, Å, at the energy minimum)**

Vibrational wavenumbers, cm⁻¹: 50, 68, 116, 134, 154, 241, 254, 315, 326, 375, 398, 424, 499, 521, 585, 643, 711, 748, 813, 818, 837, 847, 915, 941, 947, 964, 1026, 1048, 1095, 1130, 1153, 1187, 1190, 1253, 1279, 1310, 1331, 1346, 1384, 1403, 1433, 1443, 1494, 1502, 1510, 1530, 1553, 1643, 1673, 3009, 3050, 3052, 3133, 3139, 3175, 3207, 3214, 3231, 3510, 3831
Zero-point energy: 114.5 kcal/mol
Entropy at 298.15 K (vibrations below 60 cm^-1 counted as 60): 428.1 J/(mol K)
Rotational constants (GHz): 3.799, 0.482, 0.432

22
CCOc1ccc(NO)cc1 C8H11NO2
C -2.3679 3.2834 0.0923
H -0.3272 2.7303 0.5151
H 2.0545 -1.0539 1.5423
H -1.2039 -0.6632 -2.1424
C 1.3099 -1.9430 -0.2492
H -2.1455 3.7020 -0.8868
C -0.4445 0.2294 -0.3547
C -1.3193 2.2714 0.4802
H -3.3499 2.8167 0.0541
N 2.2302 -3.0246 -0.2958
H 0.5230 0.8638 1.4619
C 0.4726 0.1203 0.6818
H 3.7196 -3.2051 0.8427
O -1.3387 1.2477 -0.5008
H -2.3944 4.0929 0.8199
H 0.3502 -2.5870 -2.0640
H -1.5316 1.8436 1.4643
C -0.4848 -0.7585 -1.3418
C 1.3498 -0.9670 0.7308
O 2.7761 -3.2953 0.9917
H 1.7396 -3.8723 -0.5524
C 0.3823 -1.8317 -1.2892